Distorted molecules, calculated positions (Å), relaxed positions (Å), forces (eV/Å, ±0.009) and work on the way back, half of force times distance (eV). Atoms in the order of the SMILES, hydrogens last

CN(C)/C=C\C=C/P(C)C

{"atoms": ["C", "N", "C", "C", "C", "C", "C", "P", "C", "C", "H", "H", "H", "H", "H", "H", "H", "H", "H", "H", "H", "H", "H", "H", "H", "H"],
 "positions": [[-1.32, 0.421, 2.845], [-2.392, 0.466, 1.794], [-3.682, 0.06, 2.217], [-2.079, 0.348, 0.405], [-0.929, 0.147, -0.172], [0.388, -0.116, 0.308], [1.507, -0.297, -0.436], [1.613, -0.123, -2.218], [2.564, -1.568, -2.715], [2.852, 1.173, -2.391], [-0.499, 1.016, 2.515], [-1.801, 0.648, 3.807], [-1.025, -0.68, 2.95], [-3.703, -1.027, 2.46], [-3.938, 0.646, 3.143], [-4.371, 0.343, 1.396], [-2.974, 0.449, -0.167], [-1.062, 0.104, -1.259], [0.565, -0.296, 1.381], [2.438, -0.492, 0.01], [2.912, -1.57, -3.775], [2.01, -2.433, -2.545], [3.558, -1.602, -2.07], [3.792, 0.95, -1.82], [2.478, 2.118, -2.084], [3.167, 1.303, -3.507]],
 "relaxed_positions": [[-1.352, 0.399, 2.808], [-2.373, 0.497, 1.794], [-3.689, 0.067, 2.221], [-2.078, 0.331, 0.461], [-0.913, 0.127, -0.203], [0.422, -0.138, 0.289], [1.519, -0.275, -0.487], [1.56, -0.11, -2.291], [2.587, -1.586, -2.678], [2.874, 1.173, -2.421], [-0.514, 1.041, 2.551], [-1.77, 0.742, 3.753], [-0.985, -0.625, 2.946], [-3.727, -1.007, 2.435], [-3.974, 0.607, 3.123], [-4.415, 0.288, 1.442], [-2.964, 0.433, -0.155], [-1.01, 0.156, -1.28], [0.564, -0.269, 1.353], [2.461, -0.502, 0.007], [2.895, -1.549, -3.723], [1.997, -2.488, -2.528], [3.478, -1.635, -2.049], [3.747, 0.92, -1.817], [2.478, 2.13, -2.088], [3.18, 1.273, -3.462]],
 "forces": [[-2.093, -2.728, -0.935], [2.246, 0.861, -0.807], [-0.629, 0.347, 0.555], [-2.252, 0.21, 4.29], [1.42, -0.423, -2.709], [1.311, -0.699, 1.066], [-0.894, 0.392, -0.878], [-1.663, 0.487, -1.079], [3.704, 0.857, 0.561], [2.268, -0.274, -1.612], [0.445, 0.508, 0.316], [0.461, 0.563, -0.415], [0.169, 1.3, -0.062], [-0.387, 0.491, -0.208], [-0.052, -0.64, -0.829], [0.004, -0.529, 0.715], [-0.319, 0.012, -0.473], [0.498, 0.182, 0.261], [-0.354, 0.308, -0.56], [1.001, -0.365, 1.055], [-0.51, 0.3, 0.717], [-0.853, -1.521, 0.333], [-1.801, -0.197, -1.144], [-0.689, 0.188, -0.393], [-0.402, 0.766, 0.373], [-0.632, -0.397, 1.86]],
 "work": [[0.081], [0.035], [0.005], [0.117], [0.058], [0.02], [0.021], [0.087], [0.045], [0.049], [0.009], [0.045], [0.039], [0.012], [0.022], [0.031], [-0.005], [0.015], [0.012], [0.012], [0.026], [0.05], [0.063], [0.012], [0.004], [0.044]]}

Sum of the work: 0.908 eV. Energy above the relaxed shape: 0.926 eV

CC(=O)/C=C(/O)OC(F)(F)F

{"atoms": ["C", "C", "O", "C", "C", "O", "O", "C", "F", "F", "F", "H", "H", "H", "H", "H"],
 "positions": [[1.568, 1.244, -0.432], [1.703, -0.17, -0.933], [2.618, -0.481, -1.672], [0.738, -1.22, -0.553], [-0.324, -1.121, 0.248], [-1.167, -2.145, 0.448], [-0.61, 0.021, 0.973], [-1.785, 0.652, 0.709], [-2.825, 0.0, 1.238], [-2.072, 0.81, -0.981], [-1.725, 1.845, 1.257], [1.578, 1.276, 0.656], [0.624, 1.679, -0.763], [2.394, 1.822, -0.831], [0.923, -2.192, -0.985], [-1.701, -1.985, 1.232]],
 "relaxed_positions": [[1.568, 1.244, -0.432], [1.703, -0.17, -0.933], [2.618, -0.481, -1.672], [0.738, -1.22, -0.553], [-0.324, -1.121, 0.248], [-1.167, -2.145, 0.448], [-0.61, 0.021, 0.973], [-1.785, 0.652, 0.709], [-2.825, 0.0, 1.238], [-2.006, 0.774, -0.591], [-1.725, 1.845, 1.257], [1.578, 1.276, 0.656], [0.624, 1.679, -0.763], [2.394, 1.822, -0.831], [0.923, -2.192, -0.985], [-1.701, -1.985, 1.232]],
 "forces": [[-0.051, 0.01, -0.026], [0.042, 0.059, -0.019], [-0.026, -0.018, 0.019], [-0.003, 0.052, 0.084], [0.142, -0.42, -0.241], [-0.011, 0.081, 0.037], [-0.926, 0.693, -1.038], [-0.277, 0.275, -1.513], [0.481, 0.549, -1.29], [0.884, -0.509, 5.225], [-0.245, -0.692, -1.24], [0.022, -0.004, 0.014], [-0.001, -0.026, -0.013], [0.007, -0.003, 0.007], [-0.027, 0.002, -0.001], [-0.011, -0.052, -0.004]],
 "work": [[0.0], [0.0], [0.0], [0.0], [0.0], [0.0], [0.0], [0.0], [0.0], [1.057], [0.0], [0.0], [0.0], [0.0], [0.0], [0.0]]}

Sum of the work: 1.057 eV. Energy above the relaxed shape: 1.569 eV

O/N=C(/CCc1ccccc1)C(F)F

{"atoms": ["O", "N", "C", "C", "C", "C", "C", "C", "C", "C", "C", "C", "F", "F", "H", "H", "H", "H", "H", "H", "H", "H", "H", "H", "H"],
 "positions": [[-2.695, 0.431, -1.937], [-2.222, -0.028, -0.669], [-1.506, -1.086, -0.678], [-0.953, -1.576, 0.623], [0.572, -1.39, 0.719], [0.966, 0.061, 0.761], [0.813, 0.793, 1.939], [1.135, 2.143, 1.986], [1.617, 2.784, 0.848], [1.774, 2.064, -0.33], [1.45, 0.711, -0.371], [-1.202, -1.825, -1.956], [-0.1, -1.298, -2.555], [-0.915, -3.122, -1.673], [-3.155, 1.122, -1.789], [-1.444, -1.021, 1.42], [-1.195, -2.632, 0.738], [0.913, -1.89, 1.627], [1.057, -1.887, -0.121], [0.44, 0.3, 2.828], [1.014, 2.695, 2.908], [1.87, 3.834, 0.881], [2.15, 2.554, -1.217], [1.57, 0.156, -1.293], [-2.022, -1.798, -2.667]],
 "relaxed_positions": [[-2.631, 0.337, -1.957], [-2.222, -0.028, -0.669], [-1.506, -1.086, -0.678], [-0.953, -1.576, 0.623], [0.572, -1.39, 0.719], [0.966, 0.061, 0.761], [0.813, 0.793, 1.939], [1.135, 2.143, 1.986], [1.617, 2.784, 0.848], [1.774, 2.064, -0.33], [1.45, 0.711, -0.371], [-1.202, -1.825, -1.956], [-0.1, -1.298, -2.555], [-0.915, -3.122, -1.673], [-3.155, 1.122, -1.789], [-1.444, -1.021, 1.42], [-1.195, -2.632, 0.738], [0.913, -1.89, 1.627], [1.057, -1.887, -0.121], [0.44, 0.3, 2.828], [1.014, 2.695, 2.908], [1.87, 3.834, 0.881], [2.15, 2.554, -1.217], [1.57, 0.156, -1.293], [-2.022, -1.798, -2.667]],
 "forces": [[5.839, -8.781, -1.509], [-0.667, 1.018, 0.028], [-0.267, 0.246, -0.748], [-0.036, 0.074, 0.045], [0.0, -0.007, -0.031], [0.002, 0.021, 0.053], [0.007, 0.004, -0.037], [0.007, 0.001, -0.005], [-0.001, -0.014, -0.019], [0.001, 0.02, 0.037], [0.005, -0.013, -0.05], [0.041, -0.017, -0.019], [-0.004, -0.005, 0.009], [-0.015, -0.002, -0.022], [-4.862, 7.429, 2.277], [0.006, -0.003, -0.01], [-0.01, -0.007, -0.023], [-0.01, 0.0, 0.005], [0.0, 0.003, 0.004], [-0.005, -0.013, 0.014], [-0.001, -0.002, -0.001], [0.001, 0.003, 0.004], [0.0, -0.003, -0.007], [-0.004, 0.011, 0.018], [-0.025, 0.038, -0.014]],
 "work": [[0.615], [0.0], [0.0], [0.0], [0.0], [0.0], [0.0], [0.0], [0.0], [0.0], [0.0], [0.0], [0.0], [0.0], [0.0], [0.0], [0.0], [0.0], [0.0], [0.0], [0.0], [0.0], [0.0], [0.0], [0.0]]}

Sum of the work: 0.615 eV. Energy above the relaxed shape: 0.549 eV